# Enthalpies of homolysis, calculated (gas phase, 298.15 K, ±0.6 kcal/mol)

## CC(=O)Nc1cccnc1C(C)(C)C

bond	radicals formed	enthalpy of homolysis (kcal/mol)
C-C	C[C](C)c1ncccc1NC(C)=O + [CH3]	75.2
C-N	C[C]=O + CC(C)(C)c1ncccc1[NH]	80.4
C-C	[CH3] + CC(C)(C)c1ncccc1N[C]=O	87.9
C-C	CC(=O)Nc1[c]nccc1 + C[C](C)C	89.3
N-H	CC(=O)[N]c1cccnc1C(C)(C)C + [H]	93.8
C-H	[CH2]C(C)(C)c1ncccc1NC(C)=O + [H]	97.8
C-H	[CH2]C(=O)Nc1cccnc1C(C)(C)C + [H]	97.8
C-N	CC([NH])=O + CC(C)(C)c1[c]cccn1	103.5
C-H	CC(=O)Nc1cc[c]nc1C(C)(C)C + [H]	107.4
C-H	CC(=O)Nc1[c]ccnc1C(C)(C)C + [H]	111.7
C-H	CC(=O)Nc1c[c]cnc1C(C)(C)C + [H]	113.1

## NCc1coc(Cc2ccccc2)n1

bond	radicals formed	enthalpy of homolysis (kcal/mol)
C-N	[NH2] + [CH2]c1coc(Cc2ccccc2)n1	74.6
C-H	NCc1coc([CH]c2ccccc2)n1 + [H]	79.9
C-H	N[CH]c1coc(Cc2ccccc2)n1 + [H]	81.5
C-C	[CH2]c1nc(CN)co1 + [c]1ccccc1	90.5
C-C	NCc1co[c]n1 + [CH2]c1ccccc1	99.9
N-H	[NH]Cc1coc(Cc2ccccc2)n1 + [H]	100.2
C-C	[CH2]N + [c]1coc(Cc2ccccc2)n1	103.7
C-H	NCc1coc(Cc2c[c]ccc2)n1 + [H]	112.6
C-H	NCc1coc(Cc2cc[c]cc2)n1 + [H]	112.9
C-H	NCc1coc(Cc2[c]cccc2)n1 + [H]	113.2
C-H	NCc1[c]oc(Cc2ccccc2)n1 + [H]	121.2

## COC(=O)c1cccc(C2CC2)c1[N+](=O)[O-]

bond	radicals formed	enthalpy of homolysis (kcal/mol)
C-N	COC(=O)c1[c]c(C2CC2)ccc1 + O=[N+][O-]	66.7
C-O	[CH3] + [O]C(=O)c1cccc(C2CC2)c1[N+](=O)[O-]	89.8
C-H	COC(=O)c1cccc([C]2CC2)c1[N+](=O)[O-] + [H]	97.8
C-H	[CH2]OC(=O)c1cccc(C2CC2)c1[N+](=O)[O-] + [H]	99.9
C-O	C[O] + O=[C]c1cccc(C2CC2)c1[N+](=O)[O-]	100.5
C-C	CO[C]=O + O=[N+]([O-])c1[c]cccc1C1CC1	106.1
C-H	COC(=O)c1cccc(C2[CH]C2)c1[N+](=O)[O-] + [H]	109.2
C-H	COC(=O)c1c[c]cc(C2CC2)c1[N+](=O)[O-] + [H]	113.4
C-H	COC(=O)c1cc[c]c(C2CC2)c1[N+](=O)[O-] + [H]	113.5
C-H	COC(=O)c1[c]ccc(C2CC2)c1[N+](=O)[O-] + [H]	115.1
C-C	COC(=O)c1ccc[c]c1[N+](=O)[O-] + [CH]1CC1	115.5

## Oc1nc(Cl)cs1

bond	radicals formed	enthalpy of homolysis (kcal/mol)
O-H	[O]c1nc(Cl)cs1 + [H]	79.2
C-Cl	Oc1n[c]cs1 + [Cl]	97.1
C-O	[OH] + Clc1cs[c]n1	114.0
C-H	Oc1nc(Cl)[c]s1 + [H]	120.4